Computed effects of one substituent (isolated molecules, 298.15 K, ±0.4 kcal/mol):

Deprotonation enthalpy:

substituent	molecule	product	deprotonation enthalpy (kcal/mol)
nitro	CP(C)NC(=O)N[N+](=O)[O-]	CP(C)[N-]C(=O)N[N+](=O)[O-]	339.0
fluoro	CP(C)NC(=O)NF	CP(C)[N-]C(=O)NF	345.0
phenyl	CP(C)NC(=O)Nc1ccccc1	CP(C)[N-]C(=O)Nc1ccccc1	345.4
vinyl	C=CNC(=O)NP(C)C	C=CNC(=O)[N-]P(C)C	346.7
amino	CP(C)NC(=O)NN	CP(C)[N-]C(=O)NN	349.2
H	CP(C)NC(N)=O	CP(C)[N-]C(N)=O	353.7

Exchange of bromine for amino with N:

substituent	molecule	product	reaction enthalpy (kcal/mol)
methylsulfonyl	CS(=O)(=O)CCC(F)Br	CS(=O)(=O)CCC(N)F + Br	-5.5
4-(trifluoromethyl)phenyl	FC(Br)CCc1ccc(C(F)(F)F)cc1	NC(F)CCc1ccc(C(F)(F)F)cc1 + Br	-5.2
mercapto	FC(Br)CCS	NC(F)CCS + Br	-5.2
H	CCC(F)Br	CCC(N)F + Br	-4.9
ethyl	CCCCC(F)Br	CCCCC(N)F + Br	-4.8
vinyl	C=CCCC(F)Br	C=CCCC(N)F + Br	-4.7